**Conformers, calculated (isolated molecules, atoms numbered as in the SMILES, hydrogens last, from a machine-learned potential, ±0.1 kcal/mol)**

**CC/C=N/C(=O)CC(F)F**

| conformer | shape | energy above the lowest (kcal/mol) |
| --- | --- | --- |
| 1 | C1-C2-C3-N4 1°; C3-N4-C5-O6 50°; N4-C5-C7-C8 162°; C5-C7-C8-F9 172° | 0.00 |
| 2 | C1-C2-C3-N4 2°; C3-N4-C5-O6 51°; N4-C5-C7-C8 38°; C5-C7-C8-F9 60° | 0.33 |
| 3 | C1-C2-C3-N4 121°; C3-N4-C5-O6 50°; N4-C5-C7-C8 163°; C5-C7-C8-F9 171° | 0.55 |
| 4 | C1-C2-C3-N4 117°; C3-N4-C5-O6 -49°; N4-C5-C7-C8 -162°; C5-C7-C8-F9 -172° | 0.58 |
| 5 | C1-C2-C3-N4 117°; C3-N4-C5-O6 -50°; N4-C5-C7-C8 -39°; C5-C7-C8-F9 -176° | 0.86 |

**CC/C=N\C(=O)CC(F)F**

| conformer | shape | energy above the lowest (kcal/mol) |
| --- | --- | --- |
| 1 | C1-C2-C3-N4 102°; C3-N4-C5-O6 -72°; N4-C5-C7-C8 -149°; C5-C7-C8-F9 -175° | 0.00 |
| 2 | C1-C2-C3-N4 113°; C3-N4-C5-O6 76°; N4-C5-C7-C8 136°; C5-C7-C8-F9 177° | 0.19 |
| 3 | C1-C2-C3-N4 116°; C3-N4-C5-O6 76°; N4-C5-C7-C8 139°; C5-C7-C8-F9 -67° | 0.21 |
| 4 | C1-C2-C3-N4 124°; C3-N4-C5-O6 73°; N4-C5-C7-C8 139°; C5-C7-C8-F9 -67° | 0.25 |
| 5 | C1-C2-C3-N4 -104°; C3-N4-C5-O6 67°; N4-C5-C7-C8 40°; C5-C7-C8-F9 176° | 0.42 |